Computed positions (Å), a relaxed molecule. Atoms in the order of the SMILES, hydrogens last

22
C9H10O3
C 0.447 0.834 -3.252
O 0.989 2.005 -2.659
O 0.540 2.015 -1.290
C 1.399 1.322 -0.489
O 2.381 0.753 -0.862
C 0.857 1.341 0.921
C 0.024 0.105 1.159
C 0.634 -1.146 1.245
C -0.132 -2.289 1.440
C -1.515 -2.193 1.553
C -2.129 -0.949 1.466
C -1.362 0.194 1.266
H 0.760 0.897 -4.292
H -0.640 0.839 -3.186
H 0.863 -0.060 -2.793
H 1.718 1.360 1.587
H 0.261 2.237 1.078
H 1.709 -1.221 1.147
H 0.351 -3.254 1.505
H -2.109 -3.082 1.708
H -3.203 -0.867 1.552
H -1.841 1.162 1.195

Bonds of each atom but hydrogen, with their lengths:
C1: O2 1.420, H13 1.088, H14 1.089, H15 1.088
O2: C1 1.420, O3 1.441
O3: O2 1.441, C4 1.364
C4: O3 1.364, O5 1.195, C6 1.511
O5: C4 1.195
C6: C4 1.511, C7 1.509, H16 1.089, H17 1.088
C7: C6 1.509, C8 1.394, C12 1.393
C8: C7 1.394, C9 1.390, H18 1.082
C9: C8 1.390, C10 1.391, H19 1.081
C10: C9 1.391, C11 1.390, H20 1.080
C11: C10 1.390, C12 1.391, H21 1.081
C12: C7 1.393, C11 1.391, H22 1.082

Double bond: C4=O5
Aromatic bonds: C7:C8, C7:C12, C8:C9, C9:C10, C10:C11, C11:C12

SMILES: COOC(=O)Cc1ccccc1